Conformers (computed, isolated molecules, atoms numbered as in the SMILES, hydrogens last, ±0.4 kJ/mol)

C=Cc1cnc(C(N)=O)[nH]1

| conformer | shape | relative energy (kJ/mol) |
| --- | --- | --- |
| 1 | C1-C2-C3-C4 180°; N5-C6-C7-N8 0°; C6-C7-N8-H15 -179° | 0.00 |
| 2 | C1-C2-C3-C4 0°; N5-C6-C7-N8 0°; C6-C7-N8-H15 0° | 5.13 |

NC(=O)c1cnccc1Cc1ccccc1

| conformer | shape | relative energy (kJ/mol) |
| --- | --- | --- |
| 1 | H17-N1-C2-O3 -163°; N1-C2-C4-C5 47°; C8-C9-C10-C11 -113°; C9-C10-C11-C12 59° | 0.00 |
| 2 | H17-N1-C2-O3 -5°; N1-C2-C4-C5 42°; C8-C9-C10-C11 68°; C9-C10-C11-C12 72° | 3.21 |
| 3 | H17-N1-C2-O3 -164°; N1-C2-C4-C5 36°; C8-C9-C10-C11 -12°; C9-C10-C11-C12 97° | 4.57 |
| 4 | H17-N1-C2-O3 -165°; N1-C2-C4-C5 -144°; C8-C9-C10-C11 95°; C9-C10-C11-C12 -22° | 5.20 |